## Vibrations, calculated (gas phase, harmonic)

### C=C[C@H](S/C=C\S(C)(=O)=O)c1ccccc1, C12H14O2S2

Frequencies (harmonic, cm-1): 25, 32, 44, 51, 70, 89, 116, 160, 189, 222, 226, 247, 271, 294, 341, 367, 393, 401, 409, 476, 522, 529, 574, 607, 626, 666, 678, 701, 710, 755, 777, 802, 857, 858, 870, 931, 941, 952, 967, 977, 980, 989, 1008, 1015, 1019, 1050, 1098, 1148, 1162, 1174, 1182, 1198, 1202, 1241, 1286, 1320, 1339, 1342, 1351, 1369, 1375, 1458, 1460, 1462, 1489, 1532, 1596, 1633, 1652, 1681, 3055, 3072, 3142, 3154, 3160, 3167, 3173, 3175, 3178, 3190, 3200, 3210, 3212, 3240
Zero-point energy: 147.0 kcal/mol
Entropy at 298.15 K (vibrations below 60 cm^-1 counted as 60): 547.9 J/(mol K)
Rotational constants (GHz): 0.865, 0.205, 0.183

### C=C[C@H](S/C=C/S(C)(=O)=O)c1cccs1, C10H12O2S3

Frequencies (harmonic, cm-1): 20, 23, 34, 47, 79, 83, 114, 150, 196, 202, 224, 237, 279, 308, 320, 328, 355, 396, 436, 508, 517, 529, 586, 588, 661, 710, 713, 748, 766, 778, 798, 834, 848, 863, 874, 917, 949, 953, 967, 977, 982, 1010, 1062, 1100, 1144, 1165, 1191, 1206, 1212, 1251, 1296, 1306, 1322, 1352, 1374, 1398, 1460, 1461, 1463, 1479, 1577, 1614, 1684, 3059, 3076, 3146, 3164, 3165, 3165, 3176, 3200, 3210, 3227, 3243, 3257
Zero-point energy: 126.0 kcal/mol
Entropy at 298.15 K (vibrations below 60 cm^-1 counted as 60): 547.1 J/(mol K)
Rotational constants (GHz): 1.218, 0.168, 0.162

### C=C[C@H](S/C=C/[S@](C)=O)C(=O)O, C7H10O3S2

Frequencies (harmonic, cm-1): 8, 17, 31, 55, 91, 111, 146, 187, 202, 226, 250, 273, 290, 329, 379, 396, 450, 484, 599, 610, 686, 691, 721, 744, 764, 831, 865, 918, 944, 950, 953, 974, 1001, 1017, 1114, 1141, 1157, 1175, 1233, 1285, 1298, 1314, 1329, 1409, 1453, 1464, 1470, 1615, 1686, 1818, 3042, 3105, 3148, 3149, 3150, 3160, 3185, 3187, 3245, 3761
Zero-point energy: 101.9 kcal/mol
Entropy at 298.15 K (vibrations below 60 cm^-1 counted as 60): 507.1 J/(mol K)
Rotational constants (GHz): 1.519, 0.306, 0.282

### C=C[C@H](S/C=C/[S@@](C)=O)C(=O)O, C7H10O3S2

Frequencies (harmonic, cm-1): 12, 24, 34, 58, 97, 110, 143, 199, 204, 226, 245, 274, 290, 329, 380, 396, 450, 485, 599, 608, 687, 691, 722, 745, 768, 829, 864, 918, 949, 953, 961, 974, 1000, 1019, 1114, 1142, 1157, 1175, 1234, 1287, 1291, 1314, 1329, 1409, 1453, 1464, 1470, 1614, 1685, 1818, 3042, 3111, 3143, 3149, 3150, 3160, 3185, 3185, 3245, 3761
Zero-point energy: 102.0 kcal/mol
Entropy at 298.15 K (vibrations below 60 cm^-1 counted as 60): 506.2 J/(mol K)
Rotational constants (GHz): 1.554, 0.304, 0.281

### C=C[C@H](S/C=C/[S@](C)=O)C(F)(F)F, C7H9F3OS2

Frequencies (harmonic, cm-1): 20, 27, 50, 62, 99, 103, 142, 187, 201, 219, 250, 268, 274, 318, 360, 376, 394, 421, 491, 547, 569, 615, 692, 720, 746, 763, 813, 860, 894, 950, 958, 959, 974, 978, 1013, 1113, 1147, 1152, 1177, 1225, 1238, 1285, 1294, 1323, 1330, 1365, 1453, 1466, 1471, 1617, 1689, 3043, 3090, 3150, 3151, 3153, 3160, 3180, 3185, 3248
Zero-point energy: 95.8 kcal/mol
Entropy at 298.15 K (vibrations below 60 cm^-1 counted as 60): 517.7 J/(mol K)
Rotational constants (GHz): 1.321, 0.263, 0.240

### C=C[C@H](S/C=C/[S@@](C)=O)C(F)(F)F, C7H9F3OS2

Frequencies (harmonic, cm-1): 23, 28, 52, 64, 93, 106, 142, 197, 205, 218, 244, 275, 278, 318, 360, 381, 393, 422, 487, 547, 569, 614, 690, 720, 743, 769, 812, 861, 894, 950, 959, 963, 974, 977, 1014, 1114, 1147, 1152, 1176, 1224, 1238, 1285, 1293, 1323, 1329, 1365, 1453, 1465, 1470, 1614, 1689, 3042, 3092, 3145, 3149, 3151, 3160, 3180, 3187, 3248
Zero-point energy: 95.8 kcal/mol
Entropy at 298.15 K (vibrations below 60 cm^-1 counted as 60): 517.0 J/(mol K)
Rotational constants (GHz): 1.392, 0.260, 0.238